Conformers, computed (isolated molecules, atoms numbered as in the SMILES, hydrogens last, machine-learned potential, ±0.4 kJ/mol)

C=C/C=N/OC(=O)CS:

conformer	shape	relative energy (kJ/mol)
1	C1-C2-C3-N4 -180°; C3-N4-O5-C6 179°; N4-O5-C6-O7 -178°; O5-C6-C8-S9 78°; C6-C8-S9-H16 -74°	0.00
2	C1-C2-C3-N4 -179°; C3-N4-O5-C6 176°; N4-O5-C6-O7 179°; O5-C6-C8-S9 -77°; C6-C8-S9-H16 -68°	0.49
3	C1-C2-C3-N4 -180°; C3-N4-O5-C6 -178°; N4-O5-C6-O7 -2°; O5-C6-C8-S9 156°; C6-C8-S9-H16 37°	1.72
4	C1-C2-C3-N4 180°; C3-N4-O5-C6 180°; N4-O5-C6-O7 -177°; O5-C6-C8-S9 171°; C6-C8-S9-H16 30°	2.15
5	C1-C2-C3-N4 -180°; C3-N4-O5-C6 178°; N4-O5-C6-O7 -3°; O5-C6-C8-S9 -77°; C6-C8-S9-H16 67°	2.71

16
C=C/C=N/OC(=O)CS conformer 1, 0.00 kJ/mol
C -0.469 3.067 1.651
C -0.541 2.068 0.766
C 0.041 0.768 1.035
N -0.054 -0.151 0.149
O 0.579 -1.316 0.626
C 0.521 -2.381 -0.237
O 1.009 -3.408 0.129
C -0.134 -2.175 -1.576
S 0.959 -1.300 -2.731
H -0.906 4.032 1.445
H 0.029 2.935 2.602
H -1.039 2.193 -0.186
H 0.549 0.581 1.977
H -0.288 -3.163 -1.999
H -1.079 -1.651 -1.492
H 0.820 -0.100 -2.159

16
C=C/C=N/OC(=O)CS conformer 2, 0.49 kJ/mol
C 3.180 1.111 -1.397
C 1.887 0.793 -1.278
C 1.387 0.046 -0.141
N 0.141 -0.240 -0.087
O -0.110 -0.969 1.094
C -1.431 -1.255 1.301
O -1.713 -1.894 2.274
C -2.443 -0.723 0.325
S -2.752 1.041 0.619
H 3.544 1.669 -2.246
H 3.899 0.817 -0.645
H 1.163 1.083 -2.027
H 2.064 -0.263 0.651
H -2.095 -0.796 -0.699
H -3.357 -1.292 0.458
H -3.361 0.872 1.798

16
C=C/C=N/OC(=O)CS conformer 3, 1.72 kJ/mol
C -0.619 3.921 -0.096
C -0.859 2.706 0.407
C -0.165 1.529 -0.080
N -0.442 0.394 0.441
O 0.354 -0.593 -0.190
C 0.091 -1.851 0.271
O -0.685 -2.124 1.134
C 0.905 -2.826 -0.547
S 1.218 -4.377 0.320
H -1.139 4.793 0.269
H 0.105 4.065 -0.886
H -1.581 2.550 1.196
H 0.572 1.624 -0.873
H 1.864 -2.385 -0.802
H 0.362 -3.001 -1.476
H 0.019 -4.423 0.912

16
C=C/C=N/OC(=O)CS conformer 4, 2.15 kJ/mol
C -1.730 3.228 0.857
C -1.122 2.043 0.976
C -0.685 1.292 -0.183
N -0.103 0.166 -0.010
O 0.237 -0.372 -1.270
C 0.872 -1.584 -1.204
O 1.228 -2.070 -2.236
C 1.091 -2.164 0.172
S 1.686 -3.866 0.127
H -1.917 3.665 -0.114
H -2.050 3.783 1.725
H -0.931 1.600 1.944
H -0.851 1.686 -1.182
H 0.159 -2.147 0.730
H 1.783 -1.512 0.704
H 2.332 -3.748 -1.037

C=C/C=N\OC(=O)CS:

conformer	shape	relative energy (kJ/mol)
1	C1-C2-C3-N4 -180°; C3-N4-O5-C6 179°; N4-O5-C6-O7 -178°; O5-C6-C8-S9 78°; C6-C8-S9-H16 -75°	0.00
2	C1-C2-C3-N4 180°; C3-N4-O5-C6 180°; N4-O5-C6-O7 178°; O5-C6-C8-S9 -172°; C6-C8-S9-H16 -29°	2.24
3	C1-C2-C3-N4 180°; C3-N4-O5-C6 178°; N4-O5-C6-O7 -4°; O5-C6-C8-S9 -96°; C6-C8-S9-H16 -60°	3.21
4	C1-C2-C3-N4 -180°; C3-N4-O5-C6 178°; N4-O5-C6-O7 -2°; O5-C6-C8-S9 142°; C6-C8-S9-H16 45°	3.97
5	C1-C2-C3-N4 180°; C3-N4-O5-C6 -180°; N4-O5-C6-O7 -180°; O5-C6-C8-S9 180°; C6-C8-S9-H16 -180°	5.20

16
C=C/C=N\OC(=O)CS conformer 1, 0.00 kJ/mol
C -2.387 -2.494 0.331
C -1.715 -1.337 0.350
C -0.297 -1.306 0.033
N 0.488 -0.292 0.012
O -0.218 0.880 0.356
C 0.554 2.014 0.368
O 0.021 3.033 0.693
C 1.996 1.898 -0.044
S 2.168 1.798 -1.847
H -3.440 -2.535 0.563
H -1.894 -3.424 0.082
H -2.201 -0.407 0.597
H 0.200 -2.235 -0.222
H 2.477 2.826 0.253
H 2.489 1.053 0.422
H 1.757 0.529 -1.946

16
C=C/C=N\OC(=O)CS conformer 2, 2.24 kJ/mol
C 1.835 2.550 -1.868
C 1.389 1.607 -1.031
C 0.046 1.071 -1.172
N -0.527 0.167 -0.466
O 0.355 -0.297 0.537
C -0.186 -1.264 1.342
O 0.522 -1.725 2.187
C -1.609 -1.674 1.055
S -2.290 -2.767 2.318
H 1.212 2.931 -2.666
H 2.828 2.961 -1.772
H 2.007 1.225 -0.233
H -0.588 1.458 -1.961
H -1.634 -2.136 0.069
H -2.239 -0.790 0.998
H -1.120 -3.316 2.661

16
C=C/C=N\OC(=O)CS conformer 3, 3.21 kJ/mol
C -3.313 0.910 -0.807
C -2.041 0.638 -0.496
C -1.666 0.331 0.875
N -0.509 0.047 1.348
O 0.449 0.052 0.303
C 1.710 -0.200 0.760
O 2.026 -0.334 1.903
C 2.648 -0.309 -0.412
S 2.876 -2.050 -0.866
H -4.086 0.906 -0.050
H -3.609 1.139 -1.820
H -1.269 0.639 -1.249
H -2.440 0.332 1.634
H 3.601 0.139 -0.146
H 2.239 0.181 -1.291
H 3.385 -2.421 0.315

16
C=C/C=N\OC(=O)CS conformer 4, 3.97 kJ/mol
C 2.091 -2.192 1.917
C 1.302 -1.370 1.218
C 0.495 -1.875 0.118
N -0.309 -1.237 -0.650
O -0.333 0.133 -0.281
C -1.148 0.871 -1.091
O -1.749 0.460 -2.035
C -1.200 2.284 -0.561
S -1.221 3.513 -1.883
H 2.149 -3.247 1.682
H 2.694 -1.831 2.736
H 1.244 -0.319 1.451
H 0.550 -2.931 -0.119
H -0.333 2.490 0.060
H -2.092 2.371 0.059
H -2.141 2.880 -2.620

C=C/C=N/OC(=O)CS(C)(=O)=O:

conformer	shape	relative energy (kJ/mol)
1	C1-C2-C3-N4 -180°; C3-N4-O5-C6 169°; N4-O5-C6-O7 -1°; O5-C6-C8-S9 105°; C6-C8-S9-C10 67°	0.00
2	C1-C2-C3-N4 180°; C3-N4-O5-C6 -174°; N4-O5-C6-O7 -1°; O5-C6-C8-S9 -107°; C6-C8-S9-C10 -67°	0.08
3	C1-C2-C3-N4 -180°; C3-N4-O5-C6 -163°; N4-O5-C6-O7 3°; O5-C6-C8-S9 -103°; C6-C8-S9-C10 -67°	0.10
4	C1-C2-C3-N4 180°; C3-N4-O5-C6 -167°; N4-O5-C6-O7 -179°; O5-C6-C8-S9 93°; C6-C8-S9-C10 68°	2.28
5	C1-C2-C3-N4 180°; C3-N4-O5-C6 179°; N4-O5-C6-O7 176°; O5-C6-C8-S9 -164°; C6-C8-S9-C10 -60°	6.84

C=C/C=N\OC(=O)CS(C)(=O)=O:

conformer	shape	relative energy (kJ/mol)
1	C1-C2-C3-N4 -177°; C3-N4-O5-C6 -127°; N4-O5-C6-O7 6°; O5-C6-C8-S9 -96°; C6-C8-S9-C10 -68°	0.00
2	C1-C2-C3-N4 180°; C3-N4-O5-C6 166°; N4-O5-C6-O7 178°; O5-C6-C8-S9 -93°; C6-C8-S9-C10 -68°	3.04

C=C/C=N\OC(=O)C[S@](C)=O:

conformer	shape	relative energy (kJ/mol)
1	C1-C2-C3-N4 177°; C3-N4-O5-C6 128°; N4-O5-C6-O7 -6°; O5-C6-C8-S9 90°; C6-C8-S9-C10 64°	0.00
2	C1-C2-C3-N4 178°; C3-N4-O5-C6 126°; N4-O5-C6-O7 -6°; O5-C6-C8-S9 89°; C6-C8-S9-C10 62°	0.02
3	C1-C2-C3-N4 179°; C3-N4-O5-C6 179°; N4-O5-C6-O7 179°; O5-C6-C8-S9 -175°; C6-C8-S9-C10 -71°	5.43
4	C1-C2-C3-N4 -179°; C3-N4-O5-C6 179°; N4-O5-C6-O7 -1°; O5-C6-C8-S9 -97°; C6-C8-S9-C10 -73°	5.80
5	C1-C2-C3-N4 -180°; C3-N4-O5-C6 -175°; N4-O5-C6-O7 1°; O5-C6-C8-S9 -91°; C6-C8-S9-C10 -72°	5.82

C=C/C=N/OC(=O)CSC:

conformer	shape	relative energy (kJ/mol)
1	C1-C2-C3-N4 -179°; C3-N4-O5-C6 -178°; N4-O5-C6-O7 -3°; O5-C6-C8-S9 -90°; C6-C8-S9-C10 -68°	0.00
2	C1-C2-C3-N4 -180°; C3-N4-O5-C6 174°; N4-O5-C6-O7 179°; O5-C6-C8-S9 -79°; C6-C8-S9-C10 -68°	0.00
3	C1-C2-C3-N4 -179°; C3-N4-O5-C6 -172°; N4-O5-C6-O7 -1°; O5-C6-C8-S9 -89°; C6-C8-S9-C10 -68°	0.15
4	C1-C2-C3-N4 179°; C3-N4-O5-C6 -179°; N4-O5-C6-O7 2°; O5-C6-C8-S9 -170°; C6-C8-S9-C10 -68°	5.13
5	C1-C2-C3-N4 180°; C3-N4-O5-C6 180°; N4-O5-C6-O7 -179°; O5-C6-C8-S9 -177°; C6-C8-S9-C10 -67°	5.21

19
C=C/C=N/OC(=O)CSC conformer 1, 0.00 kJ/mol
C -3.968 2.253 -0.772
C -2.933 1.925 0.007
C -1.729 1.326 -0.536
N -0.777 1.026 0.265
O 0.278 0.462 -0.487
C 1.331 0.078 0.294
O 1.412 0.237 1.476
C 2.353 -0.617 -0.561
S 2.018 -2.394 -0.614
C 2.388 -2.820 1.096
H -4.863 2.696 -0.362
H -3.940 2.080 -1.840
H -2.951 2.091 1.075
H -1.650 1.139 -1.604
H 2.307 -0.266 -1.588
H 3.342 -0.436 -0.145
H 1.733 -2.290 1.783
H 3.427 -2.597 1.329
H 2.222 -3.891 1.185

19
C=C/C=N/OC(=O)CSC conformer 2, 0.00 kJ/mol
C 0.022 -0.889 -4.230
C 0.474 -0.769 -2.978
C -0.054 0.230 -2.069
N 0.417 0.299 -0.882
O -0.233 1.344 -0.193
C 0.090 1.426 1.134
O -0.416 2.309 1.768
C 0.992 0.379 1.723
S 0.042 -1.122 2.068
C -0.986 -0.503 3.412
H 0.417 -1.636 -4.901
H -0.757 -0.239 -4.607
H 1.250 -1.415 -2.592
H -0.839 0.906 -2.397
H 1.786 0.093 1.043
H 1.399 0.779 2.648
H -1.597 0.335 3.084
H -1.632 -1.325 3.709
H -0.373 -0.203 4.259

19
C=C/C=N/OC(=O)CSC conformer 3, 0.15 kJ/mol
C 3.413 2.936 0.928
C 2.978 1.790 0.393
C 1.576 1.569 0.094
N 1.225 0.441 -0.397
O -0.170 0.463 -0.616
C -0.663 -0.761 -0.972
O -0.015 -1.755 -1.115
C -2.158 -0.673 -1.101
S -2.940 -1.010 0.495
C -2.543 -2.760 0.654
H 4.458 3.091 1.148
H 2.727 3.740 1.158
H 3.655 0.979 0.161
H 0.848 2.352 0.291
H -2.469 0.328 -1.390
H -2.492 -1.399 -1.839
H -1.468 -2.919 0.656
H -3.001 -3.331 -0.152
H -2.961 -3.082 1.605

19
C=C/C=N/OC(=O)CSC conformer 4, 5.13 kJ/mol
C 4.508 0.063 -1.589
C 3.462 -0.525 -0.999
C 2.263 0.216 -0.660
N 1.290 -0.405 -0.107
O 0.241 0.516 0.118
C -0.840 -0.057 0.737
O -0.906 -1.191 1.095
C -1.912 1.008 0.842
S -3.308 0.572 1.875
C -4.039 -0.729 0.866
H 5.397 -0.494 -1.841
H 4.490 1.116 -1.834
H 3.468 -1.577 -0.751
H 2.203 1.280 -0.880
H -1.469 1.911 1.258
H -2.242 1.254 -0.169
H -3.365 -1.577 0.794
H -4.288 -0.350 -0.123
H -4.955 -1.031 1.368